# Electron affinities of radicals, calculated (gas phase, 298.15 K, ±0.5 kcal/mol)

radical	anion	electron affinity (kcal/mol)
CSC1C(N[O])C1NO	CSC1C(N[O-])C1NO	22.0
CSC12CC[N]CCC1CC2	CSC12CC[N-]CCC1CC2	23.7
CSC1C([N]O)C1NO	CSC1C([N-]O)C1NO	27.3
CSC1[C](C#N)NCC1(CN)B(O)O	CSC1[C-](C#N)NCC1(CN)B(O)O	35.8
CSC1CC(CC[O])C1	CSC1CC(CC[O-])C1	46.1
CSC1C(C#N)NCC1(CN)B([O])O	CSC1C(C#N)NCC1(CN)B([O-])O	88.0